## Computed proton affinities (isolated molecules, 298.15 K, ±0.5 kcal/mol)

### CON1CC(CO)CC1=O

ion formed	atom	proton affinity (kcal/mol)
CON1CC(CO)CC1=[OH+]	O	221.4
C[OH+]N1CC(CO)CC1=O	O	197.4

### CON1CC(Cc2ccccc2)CC1=O

ion formed	atom	proton affinity (kcal/mol)
CON1CC(Cc2ccccc2)CC1=[OH+]	O	219.0

### CON1CC(F)CC1=O

ion formed	atom	proton affinity (kcal/mol)
CON1CC(F)CC1=[OH+]	O	211.9